**Conformers, computed (isolated molecules, atoms numbered as in the SMILES, hydrogens last, machine-learned potential, ±0.4 kJ/mol)**

NC(Cl)Cl

conformer: shape | energy above the lowest (kJ/mol)
- 1: H5-N1-C2-Cl3 -178° | 0.00
- 2: H5-N1-C2-Cl3 -58° | 12.51

C#CCC(=O)CCC(=O)CC#N

- 1: C2-C3-C4-O5 -147°; C3-C4-C6-C7 174°; C4-C6-C7-C8 -62°; C6-C7-C8-O9 -32°; C7-C8-C10-C11 41° | 0.00
- 2: C2-C3-C4-O5 -145°; C3-C4-C6-C7 170°; C4-C6-C7-C8 -62°; C6-C7-C8-O9 -23°; C7-C8-C10-C11 41° | 0.09
- 3: C2-C3-C4-O5 -154°; C3-C4-C6-C7 172°; C4-C6-C7-C8 64°; C6-C7-C8-O9 39°; C7-C8-C10-C11 -43° | 1.35
- 4: C2-C3-C4-O5 -142°; C3-C4-C6-C7 175°; C4-C6-C7-C8 -63°; C6-C7-C8-O9 -38°; C7-C8-C10-C11 170° | 4.74

O=C1OC[C@H](C2CCC2)[C@H]1c1cccs1

- 1: C4-C5-C6-C7 174°; C5-C10-C11-C12 -119° | 0.00
- 2: C4-C5-C6-C7 177°; C5-C10-C11-C12 128° | 0.28
- 3: C4-C5-C6-C7 -62°; C5-C10-C11-C12 94° | 2.67
- 4: C4-C5-C6-C7 70°; C5-C10-C11-C12 -124° | 3.74
- 5: C4-C5-C6-C7 71°; C5-C10-C11-C12 -162° | 4.01

O=C1OC[C@H](C2CCC2)[C@@H]1c1cccs1

- 1: C4-C5-C6-C7 62°; C5-C10-C11-C12 -98° | 0.00
- 2: C4-C5-C6-C7 63°; C5-C10-C11-C12 77° | 2.18
- 3: C4-C5-C6-C7 66°; C5-C10-C11-C12 73° | 5.99
- 4: C4-C5-C6-C7 62°; C5-C10-C11-C12 -80° | 7.56
- 5: C4-C5-C6-C7 -47°; C5-C10-C11-C12 -100° | 10.59

C=CN[C@H](C(=O)O)c1ccc(C#N)cc1

- 1: C1-C2-N3-C4 -15°; C2-N3-C4-C5 -156°; N3-C4-C5-O6 0°; C4-C5-O7-H21 -180°; N3-C4-C8-C9 -151° | 0.00
- 2: C1-C2-N3-C4 -13°; C2-N3-C4-C5 -63°; N3-C4-C5-O6 -35°; C4-C5-O7-H21 177°; N3-C4-C8-C9 -104° | 8.49
- 3: C1-C2-N3-C4 -15°; C2-N3-C4-C5 -156°; N3-C4-C5-O6 164°; C4-C5-O7-H21 -179°; N3-C4-C8-C9 -165° | 9.48
- 4: C1-C2-N3-C4 149°; C2-N3-C4-C5 -162°; N3-C4-C5-O6 2°; C4-C5-O7-H21 -179°; N3-C4-C8-C9 36° | 10.62
- 5: C1-C2-N3-C4 -15°; C2-N3-C4-C5 -157°; N3-C4-C5-O6 17°; C4-C5-O7-H21 10°; N3-C4-C8-C9 37°; hydrogen bond N3-H···O6 2.13 Å | 15.01

C#CC[C@H]1CC[C@H]1S(C)(=O)=O

- 1: C2-C3-C4-C5 177°; C6-C7-S8-C9 180° | 0.00
- 2: C2-C3-C4-C5 69°; C6-C7-S8-C9 -73° | 1.90
- 3: C2-C3-C4-C5 72°; C6-C7-S8-C9 174° | 6.05
- 4: C2-C3-C4-C5 175°; C6-C7-S8-C9 180° | 6.26
- 5: C2-C3-C4-C5 175°; C6-C7-S8-C9 -73° | 7.45